Computed bond strengths (isolated molecules, 298.15 K, ±2 kJ/mol):

C=CC1CCCCC1=O

bond,radicals formed,bond dissociation enthalpy (kJ/mol)
C-C,vinyl radical ([CH]=C) + O=C1[CH]CCCC1,381.6
C-H,[CH]=CC1CCCCC1=O + hydrogen atom ([H]),464.1
C-H,C=[C]C1CCCCC1=O + hydrogen atom ([H]),456.3
C-H,C=C[C]1CCCCC1=O + hydrogen atom ([H]),330.3
C-H,C=CC1[CH]CCCC1=O + hydrogen atom ([H]),415.2
C-H,C=CC1C[CH]CCC1=O + hydrogen atom ([H]),415.4
C-H,C=CC1CC[CH]CC1=O + hydrogen atom ([H]),413.2
C-H,C=CC1CCC[CH]C1=O + hydrogen atom ([H]),385.8

CC(=O)C1CC(C(C)C)CCC1=O

bond,radicals formed,bond dissociation enthalpy (kJ/mol)
C-C,methyl radical ([CH3]) + CC(C)C1CCC(=O)C([C]=O)C1,355.3
C-C,acetyl radical (C[C]=O) + CC(C)C1C[CH]C(=O)CC1,309.1
C-C,CC(=O)C1C[CH]CCC1=O + isopropyl radical (C[CH]C),359.2
C-C,C[CH]C1CCC(=O)C(C(C)=O)C1 + methyl radical ([CH3]),364.8
C-H,[CH2]C(=O)C1CC(C(C)C)CCC1=O + hydrogen atom ([H]),403.3
C-H,CC(=O)[C]1CC(C(C)C)CCC1=O + hydrogen atom ([H]),365.3
C-H,CC(=O)C1[CH]C(C(C)C)CCC1=O + hydrogen atom ([H]),408.9
C-H,CC(=O)C1C[C](C(C)C)CCC1=O + hydrogen atom ([H]),406.1
C-H,C[C](C)C1CCC(=O)C(C(C)=O)C1 + hydrogen atom ([H]),403.0
C-H,[CH2]C(C)C1CCC(=O)C(C(C)=O)C1 + hydrogen atom ([H]),423.3
C-H,CC(=O)C1CC(C(C)C)[CH]CC1=O + hydrogen atom ([H]),413.1
C-H,CC(=O)C1CC(C(C)C)C[CH]C1=O + hydrogen atom ([H]),378.0

CC(=O)C1CC(C(F)(F)F)CCC1=O

bond,radicals formed,bond dissociation enthalpy (kJ/mol)
C-C,methyl radical ([CH3]) + O=[C]C1CC(C(F)(F)F)CCC1=O,359.7
C-C,acetyl radical (C[C]=O) + O=C1[CH]CC(C(F)(F)F)CC1,310.4
C-C,CC(=O)C1C[CH]CCC1=O + F[C](F)F,419.4
C-F,CC(=O)C1CC([C](F)F)CCC1=O + fluorine atom ([F]),534.9
C-H,[CH2]C(=O)C1CC(C(F)(F)F)CCC1=O + hydrogen atom ([H]),401.1
C-H,CC(=O)[C]1CC(C(F)(F)F)CCC1=O + hydrogen atom ([H]),370.3
C-H,CC(=O)C1[CH]C(C(F)(F)F)CCC1=O + hydrogen atom ([H]),415.2
C-H,CC(=O)C1C[C](C(F)(F)F)CCC1=O + hydrogen atom ([H]),420.4
C-H,CC(=O)C1CC(C(F)(F)F)[CH]CC1=O + hydrogen atom ([H]),417.9
C-H,CC(=O)C1CC(C(F)(F)F)C[CH]C1=O + hydrogen atom ([H]),380.2

CC(=O)C1CC(C)CCC1=O

bond,radicals formed,bond dissociation enthalpy (kJ/mol)
C-C,methyl radical ([CH3]) + CC1CCC(=O)C([C]=O)C1,354.9
C-C,acetyl radical (C[C]=O) + CC1C[CH]C(=O)CC1,308.9
C-C,CC(=O)C1C[CH]CCC1=O + methyl radical ([CH3]),374.6
C-H,[CH2]C(=O)C1CC(C)CCC1=O + hydrogen atom ([H]),400.3
C-H,CC(=O)[C]1CC(C)CCC1=O + hydrogen atom ([H]),366.4
C-H,CC(=O)C1[CH]C(C)CCC1=O + hydrogen atom ([H]),411.7
C-H,C[C]1CCC(=O)C(C(C)=O)C1 + hydrogen atom ([H]),407.9
C-H,[CH2]C1CCC(=O)C(C(C)=O)C1 + hydrogen atom ([H]),427.0
C-H,CC(=O)C1CC(C)[CH]CC1=O + hydrogen atom ([H]),415.7
C-H,CC(=O)C1CC(C)C[CH]C1=O + hydrogen atom ([H]),378.7

CC(=O)C1CC(C=O)CCC1=O

bond,radicals formed,bond dissociation enthalpy (kJ/mol)
C-C,methyl radical ([CH3]) + O=[C]C1CC(C=O)CCC1=O,363.7
C-C,acetyl radical (C[C]=O) + O=CC1C[CH]C(=O)CC1,312.1
C-C,CC(=O)C1C[CH]CCC1=O + formyl radical ([CH]=O),346.0
C-H,[CH2]C(=O)C1CC(C=O)CCC1=O + hydrogen atom ([H]),401.2
C-H,CC(=O)[C]1CC(C=O)CCC1=O + hydrogen atom ([H]),371.0
C-H,CC(=O)C1[CH]C(C=O)CCC1=O + hydrogen atom ([H]),411.7
C-H,CC(=O)C1C[C](C=O)CCC1=O + hydrogen atom ([H]),366.4
C-H,CC(=O)C1CC([C]=O)CCC1=O + hydrogen atom ([H]),374.8
C-H,CC(=O)C1CC(C=O)[CH]CC1=O + hydrogen atom ([H]),414.0
C-H,CC(=O)C1CC(C=O)C[CH]C1=O + hydrogen atom ([H]),383.6

CC(=O)C1CC(Cl)CCC1=O

bond,radicals formed,bond dissociation enthalpy (kJ/mol)
C-C,methyl radical ([CH3]) + O=[C]C1CC(Cl)CCC1=O,362.4
C-C,acetyl radical (C[C]=O) + O=C1[CH]CC(Cl)CC1,313.8
C-Cl,CC(=O)C1C[CH]CCC1=O + chlorine atom ([Cl]),359.9
C-H,[CH2]C(=O)C1CC(Cl)CCC1=O + hydrogen atom ([H]),403.3
C-H,CC(=O)[C]1CC(Cl)CCC1=O + hydrogen atom ([H]),371.1
C-H,CC(=O)C1[CH]C(Cl)CCC1=O + hydrogen atom ([H]),413.0
C-H,CC(=O)C1C[C](Cl)CCC1=O + hydrogen atom ([H]),409.5
C-H,CC(=O)C1CC(Cl)[CH]CC1=O + hydrogen atom ([H]),410.7
C-H,CC(=O)C1CC(Cl)C[CH]C1=O + hydrogen atom ([H]),384.0

CC(=O)C1CC(F)CCC1=O

bond,radicals formed,bond dissociation enthalpy (kJ/mol)
C-C,methyl radical ([CH3]) + O=[C]C1CC(F)CCC1=O,363.5
C-C,acetyl radical (C[C]=O) + O=C1[CH]CC(F)CC1,313.0
C-F,CC(=O)C1C[CH]CCC1=O + fluorine atom ([F]),483.2
C-H,[CH2]C(=O)C1CC(F)CCC1=O + hydrogen atom ([H]),403.4
C-H,CC(=O)[C]1CC(F)CCC1=O + hydrogen atom ([H]),370.2
C-H,CC(=O)C1[CH]C(F)CCC1=O + hydrogen atom ([H]),419.2
C-H,CC(=O)C1C[C](F)CCC1=O + hydrogen atom ([H]),419.2
C-H,CC(=O)C1CC(F)[CH]CC1=O + hydrogen atom ([H]),418.7
C-H,CC(=O)C1CC(F)C[CH]C1=O + hydrogen atom ([H]),384.6

CC(=O)C1CC(N(C)C)CCC1=O

bond,radicals formed,bond dissociation enthalpy (kJ/mol)
C-C,methyl radical ([CH3]) + CN(C)C1CCC(=O)C([C]=O)C1,356.7
C-C,acetyl radical (C[C]=O) + CN(C)C1C[CH]C(=O)CC1,309.3
C-N,CC(=O)C1C[CH]CCC1=O + C[N]C,324.6
C-N,C[N]C1CCC(=O)C(C(C)=O)C1 + methyl radical ([CH3]),320.7
C-H,[CH2]C(=O)C1CC(N(C)C)CCC1=O + hydrogen atom ([H]),397.2
C-H,CC(=O)[C]1CC(N(C)C)CCC1=O + hydrogen atom ([H]),360.0
C-H,CC(=O)C1[CH]C(N(C)C)CCC1=O + hydrogen atom ([H]),406.4
C-H,CC(=O)C1C[C](N(C)C)CCC1=O + hydrogen atom ([H]),384.9
C-H,[CH2]N(C)C1CCC(=O)C(C(C)=O)C1 + hydrogen atom ([H]),381.0
C-H,CC(=O)C1CC(N(C)C)[CH]CC1=O + hydrogen atom ([H]),407.0
C-H,CC(=O)C1CC(N(C)C)C[CH]C1=O + hydrogen atom ([H]),376.9